Reaction thermochemistry, computed (isolated molecules, 298.15 K, machine-learned potential, ±4 kJ/mol):

{"reaction": "CS(=O)(=O)c1cccc(C=CCC(=O)O)c1 + C -> CC(=O)O + CC=Cc1cccc(S(C)(=O)=O)c1", "type": "exchange of groups with methane", "reaction_enthalpy_kj_per_mol": 4}
{"reaction": "Fc1ccc2ccc(C(F)(F)F)nc2c1 + C -> Cc1ccc2ccc(F)cc2n1 + FC(F)F", "type": "exchange of groups with methane", "reaction_enthalpy_kj_per_mol": 5}
{"reaction": "OC(C=CC1CC1)C1CO1 + BrBr -> OC(C1CO1)C(Br)C(Br)C1CC1", "type": "addition of bromine to the C=C bond", "reaction_enthalpy_kj_per_mol": -114}